# Dissociation curves (calculated, gas phase, molecules kept rigid in the shapes that they have in contact, zero with the same shapes far apart, machine-learned potential, ±0.004 eV)

## C/C=C/C(C)=O and thiophene (c1ccsc1), C···S

distance (Å): interaction energy (eV)
3.36: -0.081
3.56: -0.167
3.76: -0.186
3.96: -0.176
4.16: -0.153
4.46: -0.117
4.76: -0.087
5.26: -0.051
5.76: -0.031
6.76: -0.014
7.76: -0.007
9.76: -0.002

## OC=O and butane (CCCC), H···C

2.05: -0.035
2.25: -0.106
2.45: -0.122
2.65: -0.113
2.85: -0.097
3.15: -0.071
3.45: -0.050
3.95: -0.028
4.45: -0.016
5.45: -0.006
6.45: -0.003
8.45: -0.001

## sulfur dioxide (O=S=O) and carbon disulfide (S=C=S), S···S

3.12: -0.039
3.32: -0.088
3.52: -0.099
3.72: -0.093
3.92: -0.080
4.22: -0.060
4.52: -0.044
5.02: -0.025
5.52: -0.014
6.52: -0.006
7.52: -0.003
9.52: -0.001

## N/C=C/Cl and furan (c1ccoc1), H···O

1.80: -0.077
2.00: -0.177
2.20: -0.199
2.40: -0.187
2.60: -0.164
2.90: -0.126
3.20: -0.094
3.70: -0.058
4.20: -0.036
5.20: -0.016
6.20: -0.008
8.20: -0.003